Computed conformers (isolated molecules, atoms numbered as in the SMILES, hydrogens last, machine-learned potential, ±0.1 kcal/mol):

**C#COC(=O)n1nnnc1B(OC)OCCc1cncnc1**

| conformer | shape | relative energy (kcal/mol) |
| --- | --- | --- |
| 1 | C2-O3-C4-O5 0°; O3-C4-N6-N7 3°; N9-C10-B11-O12 -111°; C10-B11-O12-C13 -2°; C10-B11-O14-C15 -170° | 0.00 |
| 2 | C2-O3-C4-O5 -1°; O3-C4-N6-N7 -14°; N9-C10-B11-O12 -69°; C10-B11-O12-C13 3°; C10-B11-O14-C15 -179° | 0.33 |
| 3 | C2-O3-C4-O5 1°; O3-C4-N6-N7 10°; N9-C10-B11-O12 -100°; C10-B11-O12-C13 -177°; C10-B11-O14-C15 7° | 0.81 |
| 4 | C2-O3-C4-O5 10°; O3-C4-N6-N7 -151°; N9-C10-B11-O12 48°; C10-B11-O12-C13 2°; C10-B11-O14-C15 -178° | 2.16 |
| 5 | C2-O3-C4-O5 145°; O3-C4-N6-N7 -16°; N9-C10-B11-O12 104°; C10-B11-O12-C13 -175°; C10-B11-O14-C15 -151° | 9.52 |

**C#CO[C@H](C)Oc1nnn(/C=C/c2nnon2)n1**

| conformer | shape | relative energy (kcal/mol) |
| --- | --- | --- |
| 1 | C2-O3-C4-C5 54°; O3-C4-O6-C7 -71°; C4-O6-C7-N8 -12°; N9-N10-C11-C12 -179°; C11-C12-C13-N14 2° | 0.00 |
| 2 | C2-O3-C4-C5 55°; O3-C4-O6-C7 -70°; C4-O6-C7-N8 176°; N9-N10-C11-C12 -179°; C11-C12-C13-N14 -1° | 0.24 |
| 3 | C2-O3-C4-C5 -175°; O3-C4-O6-C7 -98°; C4-O6-C7-N8 -27°; N9-N10-C11-C12 180°; C11-C12-C13-N14 0° | 0.28 |
| 4 | C2-O3-C4-C5 -93°; O3-C4-O6-C7 -72°; C4-O6-C7-N8 178°; N9-N10-C11-C12 -179°; C11-C12-C13-N14 -1° | 0.33 |
| 5 | C2-O3-C4-C5 -80°; O3-C4-O6-C7 -73°; C4-O6-C7-N8 -11°; N9-N10-C11-C12 -179°; C11-C12-C13-N14 1° | 0.43 |